**Calculated bond dissociation enthalpies of O=CCNCS (gas phase, 298.15 K, machine-learned potential, ±1.8 kJ/mol)**

{"bond": "C-C", "radicals_formed": "[CH]=O (formyl radical) + [CH2]NCS", "bond_dissociation_enthalpy_kj_per_mol": 316}
{"bond": "C-N", "radicals_formed": "[CH2]C=O + [NH]CS", "bond_dissociation_enthalpy_kj_per_mol": 319}
{"bond": "C-N", "radicals_formed": "[NH]CC=O + [CH2]S", "bond_dissociation_enthalpy_kj_per_mol": 327}
{"bond": "C-S", "radicals_formed": "[CH2]NCC=O + [SH] (sulfanyl radical)", "bond_dissociation_enthalpy_kj_per_mol": 286}
{"bond": "C-H", "radicals_formed": "O=[C]CNCS + [H] (hydrogen atom)", "bond_dissociation_enthalpy_kj_per_mol": 375}
{"bond": "C-H", "radicals_formed": "O=C[CH]NCS + [H] (hydrogen atom)", "bond_dissociation_enthalpy_kj_per_mol": 315}
{"bond": "N-H", "radicals_formed": "O=CC[N]CS + [H] (hydrogen atom)", "bond_dissociation_enthalpy_kj_per_mol": 404}
{"bond": "C-H", "radicals_formed": "O=CCN[CH]S + [H] (hydrogen atom)", "bond_dissociation_enthalpy_kj_per_mol": 377}
{"bond": "S-H", "radicals_formed": "O=CCNC[S] + [H] (hydrogen atom)", "bond_dissociation_enthalpy_kj_per_mol": 363}